# Reaction enthalpies from bond strengths (computed, gas phase, 298.15 K, bond dissociation enthalpies in kcal/mol, machine-learned potential, ±0.5 kcal/mol)

O=C(O)CC1=CCCC1c1cccs1 + ClCl (chlorine) -> O=C(O)CC1=CCCC1c1ccc(Cl)s1 + Cl (hydrogen chloride): ΔH -25.2 kcal/mol
  broken: C-H in O=C(O)CC1=CCCC1c1cccs1 117.3, Cl-Cl in ClCl (chlorine) 57.8
  formed: C-Cl in O=C(O)CC1=CCCC1c1ccc(Cl)s1 97.3, H-Cl in Cl (hydrogen chloride) 103.0

O=CC1=CCCC1 + BrBr (bromine) -> BrC1=CCCC1 + O=CBr: ΔH -4.6 kcal/mol
  broken: C-C in O=CC1=CCCC1 101.9, Br-Br in BrBr (bromine) 46.0
  formed: C-Br in BrC1=CCCC1 84.8, C-Br in O=CBr 67.7

O=CC1CCC=C1CF + C (methane) -> CCF + O=CC1C=CCC1: ΔH 4.6 kcal/mol
  broken: C-C in O=CC1CCC=C1CF 107.1, C-H in C (methane) 104.7
  formed: C-C in CCF 92.8, C-H in O=CC1C=CCC1 114.4

O=[N+]([O-])C1C=CCC1 + Br (hydrogen bromide) -> O=[N+]([O-])C1CCC=C1Br + [H][H] (hydrogen): ΔH 14.7 kcal/mol
  broken: C-H in O=[N+]([O-])C1C=CCC1 116.1, Br-H in Br (hydrogen bromide) 87.2
  formed: C-Br in O=[N+]([O-])C1CCC=C1Br 84.5, H-H in [H][H] (hydrogen) 104.1